# Enthalpies of isomers of C13H15BO3 (calculated, isolated molecules, 298.15 K, ±0.7 kcal/mol)

isomer,relative enthalpy (kcal/mol)
COc1ccc(/C=C/C=C/C=C/B(O)O)cc1,7.5
COc1ccc([C@H]2C=C[C@@H](B(O)O)C=C2)cc1,0.0